# Isomers, computed (isolated molecules, 298.15 K)

## C10H19O2P (±0.2 kcal/mol)

| isomer | ΔH relative to the lowest isomer listed (kcal/mol) |
| --- | --- |
| CP(C)COC(=O)/C=C\C(C)(C)C | 5.1 |
| CP(C)COC(=O)/C=C/C(C)(C)C | 0.0 |

## C7H11FO2 (±0.5 kcal/mol)

| isomer | ΔH relative to the lowest isomer listed (kcal/mol) |
| --- | --- |
| C=CO[C@H](F)/C=C/CCO | 36.1 |
| CC(C)CC(=O)C(=O)CF | 10.6 |
| CCCC(=O)C(=O)CCF | 7.9 |
| CC(C)/C(O)=C/C(=O)CF | 1.4 |
| CC(=O)CCC(=O)CCF | 0.0 |

## C16H25FO4S (±0.3 kcal/mol)

| isomer | ΔH relative to the lowest isomer listed (kcal/mol) |
| --- | --- |
| CS(=O)(=O)[C@H]1C[C@H](O)[C@@]1(F)CC(=O)[C@H]1CCC[C@@H]2CCC[C@H]21 | 5.0 |
| CS(=O)(=O)[C@H]1C[C@H](O)[C@]1(F)CC(=O)[C@@H]1CCC[C@@H]2CCC[C@@H]21 | 0.6 |
| CS(=O)(=O)[C@H]1C[C@H](O)[C@]1(F)CC(=O)[C@H]1CCC[C@H]2CCC[C@H]21 | 0.3 |
| CS(=O)(=O)[C@H]1C[C@H](O)[C@]1(F)CC(=O)[C@@H]1CCC[C@@H]2CCC[C@H]21 | 0.0 |

## C3H6N2O2S (±0.4 kcal/mol)

| isomer | ΔH relative to the lowest isomer listed (kcal/mol) |
| --- | --- |
| CS[C@H]1N[C@@H]1[N+](=O)[O-] | 117.5 |
| O=[N+]([O-])C/C=N/CS | 107.0 |
| O=[N+]([O-])C/N=C/CS | 105.5 |
| CS/C=N/C[N+](=O)[O-] | 103.0 |
| ONC(=S)N[C@H]1CO1 | 88.9 |
| CNS(=O)(=O)CC#N | 44.9 |
| CSNC(=O)NC=O | 14.5 |
| CNC(=S)NC(=O)O | 0.0 |

## C6H11NO3 (±0.2 kcal/mol)

| isomer | ΔH relative to the lowest isomer listed (kcal/mol) |
| --- | --- |
| COC[C@H]1CC[C@H]1[N+](=O)[O-] | 0.9 |
| COC[C@H]1CC[C@@H]1[N+](=O)[O-] | 0.0 |

## C13H18N2O4 (±0.3 kcal/mol)

| isomer | ΔH relative to the lowest isomer listed (kcal/mol) |
| --- | --- |
| O=C(O)OCc1ccc([C@H](O)[C@@H]2CCCNC2)cn1 | 1.0 |
| O=C(O)OCc1ccc([C@H](O)[C@H]2CCCNC2)cn1 | 0.0 |

## C14H18N4O4S2 (±0.3 kcal/mol)

| isomer | ΔH relative to the lowest isomer listed (kcal/mol) |
| --- | --- |
| NS(=O)(=O)/C(=C\c1nncs1)NC[C@H]1CCCCc2occc2O1 | 0.3 |
| NS(=O)(=O)/C(=C/c1nncs1)NC[C@H]1CCCCc2occc2O1 | 0.0 |

## C9H8BrClN2 (±0.6 kcal/mol)

| isomer | ΔH relative to the lowest isomer listed (kcal/mol) |
| --- | --- |
| N#C[C@](N)(CBr)c1ccc(Cl)cc1 | 1.0 |
| N#C[C@](N)(Br)Cc1ccc(Cl)cc1 | 0.0 |